# Calculated conformers of NC[C@H]1CCC[C@H](Cc2cccc3ccnnc23)C[C@@H]1N (isolated molecules, atoms numbered as in the SMILES, hydrogens last, machine-learned potential, ±0.4 kJ/mol)

conformer,shape,ΔE (kJ/mol)
1,H22-N1-C2-C3 72°; N1-C2-C3-C4 68°; C6-C7-C8-C9 57°; C7-C8-C9-C10 77°; C19-C20-N21-H44 -59°,0.0
2,H22-N1-C2-C3 165°; N1-C2-C3-C4 -66°; C6-C7-C8-C9 63°; C7-C8-C9-C10 -104°; C19-C20-N21-H44 -62°,0.5
3,H22-N1-C2-C3 176°; N1-C2-C3-C4 163°; C6-C7-C8-C9 53°; C7-C8-C9-C10 -107°; C19-C20-N21-H44 -171°; hydrogen bond N21-H···N1 2.13 Å,2.5
4,H22-N1-C2-C3 -70°; N1-C2-C3-C4 -69°; C6-C7-C8-C9 178°; C7-C8-C9-C10 103°; C19-C20-N21-H44 57°,4.1
5,H22-N1-C2-C3 166°; N1-C2-C3-C4 58°; C6-C7-C8-C9 -176°; C7-C8-C9-C10 107°; C19-C20-N21-H44 -62°,6.0